# Computed bond dissociation enthalpy by substituent (isolated molecules, 298.15 K, from a machine-learned potential, ±2 kJ/mol)

substituent: molecule; product; bond dissociation enthalpy (kJ/mol)
- fluoro: O=S(=O)(CF)NCCc1ccccc1; O=[S](=O)NCCc1ccccc1 + [CH2]F; 296.1
- mercapto: O=S(=O)(CS)NCCc1ccccc1; O=[S](=O)NCCc1ccccc1 + [CH2]S; 283.5
- dimethylamino: CN(C)CS(=O)(=O)NCCc1ccccc1; [CH2]N(C)C + O=[S](=O)NCCc1ccccc1; 273.3
- bromo: O=S(=O)(CBr)NCCc1ccccc1; O=[S](=O)NCCc1ccccc1 + [CH2]Br; 293.5
- carbamoyl: NC(=O)CS(=O)(=O)NCCc1ccccc1; [CH2]C(N)=O + O=[S](=O)NCCc1ccccc1; 303.3
- chloro: O=S(=O)(CCl)NCCc1ccccc1; O=[S](=O)NCCc1ccccc1 + [CH2]Cl; 287.5
- aminomethyl: NCCS(=O)(=O)NCCc1ccccc1; [CH2]CN + O=[S](=O)NCCc1ccccc1; 318.1
- amino: NCS(=O)(=O)NCCc1ccccc1; [CH2]N + O=[S](=O)NCCc1ccccc1; 290.7
- acetoxy: CC(=O)OCS(=O)(=O)NCCc1ccccc1; [CH2]OC(C)=O + O=[S](=O)NCCc1ccccc1; 295.7
- methylthio: CSCS(=O)(=O)NCCc1ccccc1; [CH2]SC + O=[S](=O)NCCc1ccccc1; 281.6
- acetamido: CC(=O)NCS(=O)(=O)NCCc1ccccc1; [CH2]NC(C)=O + O=[S](=O)NCCc1ccccc1; 297.5
- tert-butyl: CC(C)(C)CS(=O)(=O)NCCc1ccccc1; [CH2]C(C)(C)C + O=[S](=O)NCCc1ccccc1; 311.7

- formyl: NCc1ccc(C=O)o1; NCc1c[c]c(C=O)o1 + [H]; 502.6
- methyl: Cc1ccc(CN)o1; Cc1[c]cc(CN)o1 + [H]; 500.4
- aminomethyl: NCc1ccc(CN)o1; NCc1[c]cc(CN)o1 + [H]; 500.4
- chloro: NCc1ccc(Cl)o1; NCc1c[c]c(Cl)o1 + [H]; 506.3
- tert-butyl: CC(C)(C)c1ccc(CN)o1; CC(C)(C)c1[c]cc(CN)o1 + [H]; 499.5
- acetyl: CC(=O)c1ccc(CN)o1; CC(=O)c1[c]cc(CN)o1 + [H]; 503.1
- bromo: NCc1ccc(Br)o1; NCc1c[c]c(Br)o1 + [H]; 505.8
- acetoxy: CC(=O)Oc1ccc(CN)o1; CC(=O)Oc1[c]cc(CN)o1 + [H]; 505.9
- vinyl: C=Cc1ccc(CN)o1; C=Cc1[c]cc(CN)o1 + [H]; 500.9
- isopropyl: CC(C)c1ccc(CN)o1; CC(C)c1[c]cc(CN)o1 + [H]; 500.3
- methoxy: COc1ccc(CN)o1; COc1[c]cc(CN)o1 + [H]; 504.7
- methylsulfonyl: CS(=O)(=O)c1ccc(CN)o1; CS(=O)(=O)c1[c]cc(CN)o1 + [H]; 508.1

- trimethylsilyl: C[Si](C)(C)CC(N)c1ccc(F)cc1; C[Si](C)(C)C[CH]c1ccc(F)cc1 + [NH2]; 303.9
- formyl: NC(CC=O)c1ccc(F)cc1; [NH2] + O=CC[CH]c1ccc(F)cc1; 321.8
- H: CC(N)c1ccc(F)cc1; C[CH]c1ccc(F)cc1 + [NH2]; 312.4
- ethyl: CCCC(N)c1ccc(F)cc1; CCC[CH]c1ccc(F)cc1 + [NH2]; 315.8
- cyclobutyl: NC(CC1CCC1)c1ccc(F)cc1; [NH2] + Fc1ccc([CH]CC2CCC2)cc1; 321.4
- cyanomethyl: N#CCCC(N)c1ccc(F)cc1; N#CCC[CH]c1ccc(F)cc1 + [NH2]; 321.4
- allyl: C=CCCC(N)c1ccc(F)cc1; C=CCC[CH]c1ccc(F)cc1 + [NH2]; 313.6